# Electron affinities of radicals (calculated, isolated molecules, 298.15 K, ±2 kJ/mol)

radical: anion, electron affinity (kJ/mol)
- C#CC1CCC[C](S(C)(=O)=O)N1: C#CC1CCC[C-](S(C)(=O)=O)N1, 139.3
- [CH2]C(=O)NC1CCCC(C2CC2)C1: [CH2-]C(=O)NC1CCCC(C2CC2)C1, 150.9
- C#CC1CCCC(S(C)(=O)=O)[N]1: C#CC1CCCC(S(C)(=O)=O)[N-]1, 193.0
- C#CC1CCCC(S([CH2])(=O)=O)N1: C#CC1CCCC(S([CH2-])(=O)=O)N1, 224.4
- [O]CC(Cl)c1ccccc1: [O-]CC(Cl)c1ccccc1, 239.4
- CC(=O)[N]C1CCCC(C2CC2)C1: CC(=O)[N-]C1CCCC(C2CC2)C1, 263.4
- [C]#CC1CCCC(S(C)(=O)=O)N1: [C-]#CC1CCCC(S(C)(=O)=O)N1, 329.1